**Reaction enthalpies from bond strengths, calculated (gas phase, 298.15 K, bond dissociation enthalpies in kJ/mol, ±2 kJ/mol)**

C#CCC(=O)C=C(O)c1cccs1 + N → NCC(=O)C=C(O)c1cccs1 + C#C
Broken: C-C in C#CCC(=O)C=C(O)c1cccs1 493.3, N-H in N 448.6
Formed: C-N in NCC(=O)C=C(O)c1cccs1 334.8, C-H in C#C 557.2
ΔH = 941.9 - 892.0 = 49.9 kJ/mol